## Reaction energies (computed, gas phase, 298.15 K, ±0.4 to 1 kcal/mol)

reaction: type, ΔH (kcal/mol)
O=CC=CF + O (water) ⇌ OC(O)C=CF: hydration of the carbonyl group, -3.2
O=CC=CF + [H][H] (hydrogen) ⇌ OCC=CF: hydrogenation of the C=O bond, -14.6
O=CC=CF + [H][H] (hydrogen) ⇌ O=CCCF: hydrogenation of the C=C bond, -26.8
O=CC=CF + CO (methanol) ⇌ COC(O)C=CF: addition of methanol to the carbonyl group, -8.6
CC(C)(C)c1cc(Cl)nc(S(C)(=O)=O)n1 + ClCl (chlorine) ⇌ CC(C)(C)c1cc(Cl)nc(S(=O)(=O)CCl)n1 + Cl (hydrogen chloride): chlorination of a saturated carbon, -22.1
CC(C)(C)c1cc(Cl)nc(S(C)(=O)=O)n1 + O[N+](=O)[O-] (nitric acid) ⇌ CC(C)(C)c1nc(S(C)(=O)=O)nc(Cl)c1[N+](=O)[O-] + O (water): nitration of the aromatic ring with nitric acid, -16.0
CC(C)(C)c1cc(Cl)nc(S(C)(=O)=O)n1 + ClCl (chlorine) ⇌ CC(C)(C)c1nc(S(C)(=O)=O)nc(Cl)c1Cl + Cl (hydrogen chloride): chlorination of the aromatic ring, -21.4
O=C(O)c1cccc(C(=O)OCO)c1 ⇌ O=C(OCO)c1ccccc1 + O=C=O (carbon dioxide): loss of carbon dioxide, -4.6
O=C(O)c1cccc(C(=O)OCO)c1 + CO (methanol) ⇌ COC(=O)c1cccc(C(=O)OCO)c1 + O (water): esterification with methanol, -5.1
O=C(O)c1cccc(C(=O)OCO)c1 + CN (methylamine) ⇌ CNC(=O)c1cccc(C(=O)OCO)c1 + O (water): condensation of the acid with methylamine, -6.1
O=C(O)c1cccc(C(=O)OCO)c1 + O[N+](=O)[O-] (nitric acid) ⇌ O=C(O)c1cccc(C(=O)OCO)c1[N+](=O)[O-] + O (water): nitration of the aromatic ring with nitric acid, -17.3
CC(C)c1ccnc(S(C)(=O)=O)c1 + ClCl (chlorine) ⇌ CC(C)c1cc(S(C)(=O)=O)ncc1Cl + Cl (hydrogen chloride): chlorination of the aromatic ring, -28.3
CC(C)c1ccnc(S(C)(=O)=O)c1 + O[N+](=O)[O-] (nitric acid) ⇌ CC(C)c1cc(S(C)(=O)=O)ncc1[N+](=O)[O-] + O (water): nitration of the aromatic ring with nitric acid, -24.3
CC(C)c1ccnc(S(C)(=O)=O)c1 + ClCl (chlorine) ⇌ CC(C)c1ccnc(S(C)(=O)=O)c1Cl + Cl (hydrogen chloride): chlorination of the aromatic ring, -24.2
CC(C)c1ccnc(S(C)(=O)=O)c1 + C (methane) ⇌ CC (ethane) + CCc1ccnc(S(C)(=O)=O)c1: exchange of groups with methane, 3.8
CCCNC(=O)c1cccc(OC(C)=O)c1 + C (methane) ⇌ CC (ethane) + CCNC(=O)c1cccc(OC(C)=O)c1: exchange of groups with methane, 2.8
CCCNC(=O)c1cccc(OC(C)=O)c1 + O (water) ⇌ CC(=O)Oc1cccc(C(=O)O)c1 + CCCN: hydrolysis of the C(=O)-N bond, 6.7
CCCNC(=O)c1cccc(OC(C)=O)c1 + ClCl (chlorine) ⇌ CCCNC(=O)c1ccc(Cl)c(OC(C)=O)c1 + Cl (hydrogen chloride): chlorination of the aromatic ring, -27.6
CCCNC(=O)c1cccc(OC(C)=O)c1 + ClCl (chlorine) ⇌ CCCNC(=O)c1cccc(OC(=O)CCl)c1 + Cl (hydrogen chloride): chlorination of a saturated carbon, -22.0
C=CC1CC(F)OC1=O + C=CC=C (1,3-butadiene) ⇌ O=C1OC(F)CC1C1CC=CCC1: Diels-Alder reaction with 1,3-butadiene, -40.4
C=CC1CC(F)OC1=O + Cl (hydrogen chloride) ⇌ O=C1OC(F)CC1CCCl: addition of hydrogen chloride to the C=C bond, -15.8
C=CC1CC(F)OC1=O + [H][H] (hydrogen) ⇌ CCC1CC(F)OC1=O: hydrogenation of the C=C bond, -31.5
C=CC1CC(F)OC1=O + C (methane) ⇌ C=C (ethylene) + CC1CC(F)OC1=O: exchange of groups with methane, 3.8
Fc1cccc(OCCc2ccccc2)c1 + ClCl (chlorine) ⇌ Fc1cccc(OCCc2ccccc2Cl)c1 + Cl (hydrogen chloride): chlorination of the aromatic ring, -30.0
Fc1cccc(OCCc2ccccc2)c1 + ClCl (chlorine) ⇌ Fc1cccc(OCC(Cl)c2ccccc2)c1 + Cl (hydrogen chloride): chlorination of a saturated carbon, -28.3
Fc1cccc(OCCc2ccccc2)c1 + C (methane) ⇌ CCc1ccccc1 (ethylbenzene) + COc1cccc(F)c1: exchange of groups with methane, 6.0
Fc1cccc(OCCc2ccccc2)c1 + ClCl (chlorine) ⇌ Fc1cccc(OC(Cl)Cc2ccccc2)c1 + Cl (hydrogen chloride): chlorination of a saturated carbon, -32.2
CN(CC(F)(F)F)C(=O)C[N+](=O)[O-] + O (water) ⇌ CNCC(F)(F)F + O=C(O)C[N+](=O)[O-]: hydrolysis of the C(=O)-N bond, 6.1
CN(CC(F)(F)F)C(=O)C[N+](=O)[O-] + C (methane) ⇌ CC(F)(F)F + CN(C)C(=O)C[N+](=O)[O-]: exchange of groups with methane, -0.7
CN(CC(F)(F)F)C(=O)C[N+](=O)[O-] + ClCl (chlorine) ⇌ O=C(C[N+](=O)[O-])N(CCl)CC(F)(F)F + Cl (hydrogen chloride): chlorination of a saturated carbon, -28.5
CN(CC(F)(F)F)C(=O)C[N+](=O)[O-] + 3 [H][H] (hydrogen) ⇌ CN(CC(F)(F)F)C(=O)CN + 2 O (water): reduction of the nitro group with hydrogen, -108.6
CC(=O)NC1COC(O)C1 ⇌ CC(=O)NC1COC(=O)C1 + [H][H] (hydrogen): loss of hydrogen from the alcohol, 5.9
CC(=O)NC1COC(O)C1 + ClCl (chlorine) ⇌ CC(=O)NC1CC(O)OC1Cl + Cl (hydrogen chloride): chlorination of a saturated carbon, -33.0
CC(=O)NC1COC(O)C1 + ClCl (chlorine) ⇌ CC(=O)NC1COC(O)(Cl)C1 + Cl (hydrogen chloride): chlorination of a saturated carbon, -32.7
CC(=O)NC1COC(O)C1 ⇌ CC(=O)NC1C=COC1 + O (water): loss of water, 16.1
O=S(=O)(O)OC1CCCC1 + O (water) ⇌ O=S(=O)(O)O + OC1CCCC1 (hydroxycyclopentane): hydrolysis of the sulfonate or sulfate, 6.2
O=S(=O)(O)OC1CCCC1 + ClCl (chlorine) ⇌ O=S(=O)(O)OC1CCCC1Cl + Cl (hydrogen chloride): chlorination of a saturated carbon, -30.3
O=S(=O)(O)OC1CCCC1 + ClCl (chlorine) ⇌ O=S(=O)(O)OC1(Cl)CCCC1 + Cl (hydrogen chloride): chlorination of a saturated carbon, -29.9
NC(Br)C(=O)OCCO + Cl (hydrogen chloride) ⇌ NC(Cl)C(=O)OCCO + Br (hydrogen bromide): exchange of bromine for chlorine, 4.0
NC(Br)C(=O)OCCO + C (methane) ⇌ CC(N)Br + O=COCCO: exchange of groups with methane, 6.3
NC(Br)C(=O)OCCO + ClCl (chlorine) ⇌ NC(Br)C(=O)OCC(O)Cl + Cl (hydrogen chloride): chlorination of a saturated carbon, -30.8
NC(Br)C(=O)OCCO ⇌ C=COC(=O)C(N)Br + O (water): loss of water, 10.7
COC1CCN(N)CC1 + ClCl (chlorine) ⇌ NN1CCC(OCCl)CC1 + Cl (hydrogen chloride): chlorination of a saturated carbon, -32.7
COC1CCN(N)CC1 + ClCl (chlorine) ⇌ COC1CCN(N)CC1Cl + Cl (hydrogen chloride): chlorination of a saturated carbon, -29.6